**Conformers of CCc1ccc(NC(C)=O)nc1 (computed, isolated molecules, atoms numbered as in the SMILES, hydrogens last, from a machine-learned potential, ±0.4 kJ/mol)**

| conformer | shape | ΔE (kJ/mol) |
| --- | --- | --- |
| 1 | C1-C2-C3-C4 -85°; C5-C6-N7-C8 0°; C6-N7-C8-C9 178° | 0.0 |
| 2 | C1-C2-C3-C4 -148°; C5-C6-N7-C8 2°; C6-N7-C8-C9 179° | 4.3 |
| 3 | C1-C2-C3-C4 -76°; C5-C6-N7-C8 176°; C6-N7-C8-C9 1° | 15.8 |
| 4 | C1-C2-C3-C4 -74°; C5-C6-N7-C8 -174°; C6-N7-C8-C9 2° | 15.8 |
| 5 | C1-C2-C3-C4 146°; C5-C6-N7-C8 -178°; C6-N7-C8-C9 0° | 20.1 |